Conformers (calculated, gas phase, atoms numbered as in the SMILES, hydrogens last, from a machine-learned potential, ±0.1 kcal/mol):

C#CCC(=S)C(=O)OC:

conformer	shape	relative energy (kcal/mol)
1	C2-C3-C4-S5 -123°; C3-C4-C6-O7 41°; C4-C6-O8-C9 -179°	0.00
2	C2-C3-C4-S5 -128°; C3-C4-C6-O7 -136°; C4-C6-O8-C9 -179°	0.84
3	C2-C3-C4-S5 127°; C3-C4-C6-O7 -62°; C4-C6-O8-C9 -8°	5.64

O/N=C/c1cc(C#Cc2csnn2)sc1C#Cc1cn[nH]c1:

conformer	shape	relative energy (kcal/mol)
1	H23-O1-N2-C3 -180°; N2-C3-C4-C5 0°	0.00
2	H23-O1-N2-C3 -180°; N2-C3-C4-C5 0°	0.03
3	H23-O1-N2-C3 -179°; N2-C3-C4-C5 2°	0.20
4	H23-O1-N2-C3 -180°; N2-C3-C4-C5 180°	2.66
5	H23-O1-N2-C3 -179°; N2-C3-C4-C5 177°	3.05

C[C@]12CC[C@H](C=O)CCC[C@H]1[C@@H](/N=C\c1ccccc1Br)C2:

conformer	shape	relative energy (kcal/mol)
1	C4-C5-C6-O7 -126°; C11-C12-N13-C14 -145°; N13-C14-C15-C16 93°	0.00
2	C4-C5-C6-O7 -123°; C11-C12-N13-C14 -144°; N13-C14-C15-C16 -54°	1.11
3	C4-C5-C6-O7 -125°; C11-C12-N13-C14 -129°; N13-C14-C15-C16 -107°	1.39
4	C4-C5-C6-O7 -4°; C11-C12-N13-C14 -145°; N13-C14-C15-C16 -53°	1.43
5	C4-C5-C6-O7 -125°; C11-C12-N13-C14 -111°; N13-C14-C15-C16 52°	1.54

CS(=O)(=O)[C@H]1CCCN[C@H]1C(=O)Oc1cc(O)on1:

conformer	shape	relative energy (kcal/mol)
1	C1-S2-C5-C6 -29°; N9-C10-C11-O12 102°; C10-C11-O13-C14 179°; C11-O13-C14-C15 71°; C15-C16-O17-H33 -180°; S2 on C5 equatorial; C11 on C10 axial	0.00
2	C1-S2-C5-C6 -61°; N9-C10-C11-O12 -2°; C10-C11-O13-C14 -174°; C11-O13-C14-C15 61°; C15-C16-O17-H33 -1°; S2 on C5 axial; C11 on C10 equatorial	0.18
3	C1-S2-C5-C6 102°; N9-C10-C11-O12 -23°; C10-C11-O13-C14 -175°; C11-O13-C14-C15 17°; C15-C16-O17-H33 -180°; S2 on C5 axial; C11 on C10 equatorial	0.77
4	C1-S2-C5-C6 -73°; N9-C10-C11-O12 -163°; C10-C11-O13-C14 173°; C11-O13-C14-C15 -56°; C15-C16-O17-H33 2°; S2 on C5 axial; C11 on C10 equatorial	1.76

O/N=C/C1CCCCC1:

conformer	shape	relative energy (kcal/mol)
1	H10-O1-N2-C3 180°; N2-C3-C4-C5 119°; C3 on C4 equatorial	0.00
2	H10-O1-N2-C3 -179°; N2-C3-C4-C5 -122°; C3 on C4 equatorial	0.37
3	H10-O1-N2-C3 179°; N2-C3-C4-C5 7°; C3 on C4 axial	1.28
4	H10-O1-N2-C3 -180°; N2-C3-C4-C5 119°; C3 on C4 axial	1.69

N#CCCCBr:

conformer	shape	relative energy (kcal/mol)
1	C2-C3-C4-C5 60°; C3-C4-C5-Br6 64°	0.00
2	C2-C3-C4-C5 -178°; C3-C4-C5-Br6 -65°	0.71
3	C2-C3-C4-C5 -61°; C3-C4-C5-Br6 -179°	1.11
4	C2-C3-C4-C5 180°; C3-C4-C5-Br6 -180°	1.71
5	C2-C3-C4-C5 89°; C3-C4-C5-Br6 -63°	3.49